# Geometry (computed, isolated molecules, Å, at the energy minimum)

44
C16H24BrNOS
H 1.8106 -2.6640 -2.3849
H -3.8893 -1.1290 0.0783
H 2.5477 1.3960 2.1064
H 5.1670 -1.4813 0.0191
C -0.2703 -0.5423 1.9930
C 3.6133 -2.3167 -1.2522
H -2.2610 -1.2486 1.6496
H -4.0909 2.0298 2.1001
H 0.7713 2.5041 1.0304
C -1.9757 0.7540 0.9017
H -2.8407 0.3717 -1.6776
H 0.0626 -1.4579 2.4661
C -3.3742 0.9709 0.3430
N -1.1284 1.7806 0.7444
H 0.8660 0.3129 -2.8794
H 2.0522 0.3140 3.4022
H 4.2772 -2.9348 -1.8540
C -4.2791 -0.2361 0.5686
O 2.3689 0.2122 -0.7424
H -0.1179 0.4476 -1.4140
Br 5.3565 -0.1988 -2.0736
H -4.9804 2.3911 0.6151
C 0.1180 1.6544 1.1952
S 3.0133 -0.9084 1.6555
H -0.2152 -1.0105 -2.4140
C -1.5726 -0.4269 1.5271
C 1.5698 -0.8718 -1.2385
C 0.4548 -0.2391 -2.0345
C -3.9893 2.1952 1.0266
H 3.9929 0.7620 0.2618
H 2.7698 -1.2989 -2.9565
C 2.4230 -1.8209 -2.0626
H -4.4076 -0.4511 1.6301
H 1.1577 -1.4096 -0.3770
C 0.6114 0.5185 1.8307
C 2.0278 0.4623 2.3223
H -5.2641 -0.0308 0.1493
C 4.3876 -1.1514 -0.6616
H -2.6155 2.0940 -1.3469
H -4.2467 1.4396 -1.5789
H -3.3630 3.0709 0.8711
C -3.2597 1.2369 -1.1610
H 3.2590 -2.9274 -0.4162
C 3.4630 -0.1622 0.0381

Structure: C[C@H]1CC[C@@H](Br)[C@H](SCc2ccc(C(C)(C)C)nc2)O1

44
C16H24BrNOS
H -0.6352 1.3205 1.8752
C 1.8327 0.1583 -0.9133
H -0.1349 -5.5587 -0.5198
H -1.6817 -3.0639 0.4800
H -2.3054 -4.2615 -0.6540
O 0.7147 2.6899 1.1449
H -1.0677 -4.8674 -2.6927
Br -0.3286 5.4740 -0.2569
C -0.5045 -3.9343 -2.6489
H -2.2038 2.9965 2.7746
H -1.0799 4.2917 2.3574
C 0.4028 -4.6137 -0.4336
S 1.5340 2.8949 -1.3410
H -1.0337 -3.1773 -3.2241
C 0.4256 -2.2086 -1.0763
H 1.4025 -4.7504 -0.8459
H -1.3227 3.5252 -1.3937
C -0.9404 3.6231 -0.3812
H 1.2626 1.6290 3.4491
C -1.4382 3.3043 2.0610
C -0.2725 2.3308 2.1176
H 2.9805 1.6496 0.1022
H 0.4640 -4.0868 -3.1204
C 0.6820 -1.6415 0.1763
C -2.0237 3.3630 0.6558
H 0.3324 -2.1261 1.0768
H 1.8486 -0.0427 -3.0499
H -2.4790 2.3983 0.4091
H 3.3745 1.4787 -1.6118
H 1.5992 0.0049 1.2153
C -1.7401 -3.3321 -0.5747
C 0.4246 2.3238 3.4561
H -2.8014 4.1206 0.5808
N 0.8538 -1.6286 -2.2021
C 2.5632 1.4634 -0.8848
H -0.2208 1.6428 -0.3479
H -2.2937 -2.5506 -1.0957
C 1.3907 -0.4543 0.2569
C 0.2025 2.6422 -0.1661
C -0.3492 -3.5143 -1.1916
H 0.8038 3.3195 3.6802
H 0.5012 -4.3780 0.6261
C 1.5301 -0.4813 -2.1105
H -0.2690 2.0272 4.2416

Structure: C[C@H]1CC[C@@H](Br)[C@@H](SCc2ccc(C(C)(C)C)nc2)O1

16
C6H7BrN2
C -0.7031 -0.4603 0.4716
H 1.5936 1.4207 -1.1677
N -1.6318 -0.6509 -2.2420
N -0.6881 0.3112 -1.8375
H 2.6449 1.3743 1.0566
C 1.1108 0.1802 1.9591
C 1.1205 0.8860 -0.3545
H -1.6436 -0.9711 0.3353
H -2.5358 -0.3914 -1.8726
H 1.5651 0.1546 2.9371
H -1.3907 -1.5647 -1.8704
Br -0.9326 -1.4004 3.1291
C 1.7072 0.8609 0.8978
C -0.0878 -0.4673 1.7181
C -0.0942 0.2247 -0.5801
H -0.0343 0.4936 -2.5798

Structure: NNc1cccc(Br)c1